Calculated bond lengths and angles (gas phase, atoms numbered as in the SMILES, hydrogens last)

C=CC[C@H]1C[C@H]1/C=C/C(C)(C)C

{"bond": "C1=C2", "length_angstrom": 1.332}
{"bond": "C2-C3", "length_angstrom": 1.498}
{"bond": "C3-C4", "length_angstrom": 1.510}
{"bond": "C4-C5", "length_angstrom": 1.497}
{"bond": "C5-C6", "length_angstrom": 1.512}
{"bond": "C6-C7", "length_angstrom": 1.474}
{"bond": "C7=C8", "length_angstrom": 1.335}
{"bond": "C8-C9", "length_angstrom": 1.506}
{"bond": "C9-C10", "length_angstrom": 1.524}
{"bond": "C9-C11", "length_angstrom": 1.532}
{"bond": "C9-C12", "length_angstrom": 1.532}
{"bond": "C6-C4", "length_angstrom": 1.516}

{"angle": "C1-C2-C3", "value_degrees": 124.4}
{"angle": "C2-C3-C4", "value_degrees": 111.7}
{"angle": "C3-C4-C5", "value_degrees": 120.9}
{"angle": "C3-C4-C6", "value_degrees": 120.9}
{"angle": "C5-C4-C6", "value_degrees": 60.2}
{"angle": "C4-C5-C6", "value_degrees": 60.5}
{"angle": "C5-C6-C7", "value_degrees": 120.1}
{"angle": "C5-C6-C4", "value_degrees": 59.3}
{"angle": "C7-C6-C4", "value_degrees": 121.1}
{"angle": "C6-C7-C8", "value_degrees": 123.6}
{"angle": "C7-C8-C9", "value_degrees": 127.1}
{"angle": "C8-C9-C10", "value_degrees": 112.4}
{"angle": "C8-C9-C11", "value_degrees": 108.5}
{"angle": "C8-C9-C12", "value_degrees": 108.3}

C=CC[C@H]1C[C@@H]1/C=C/C(C)(C)C

{"bond": "C1=C2", "length_angstrom": 1.332}
{"bond": "C2-C3", "length_angstrom": 1.498}
{"bond": "C3-C4", "length_angstrom": 1.509}
{"bond": "C4-C5", "length_angstrom": 1.497}
{"bond": "C5-C6", "length_angstrom": 1.513}
{"bond": "C6-C7", "length_angstrom": 1.473}
{"bond": "C7=C8", "length_angstrom": 1.335}
{"bond": "C8-C9", "length_angstrom": 1.507}
{"bond": "C9-C10", "length_angstrom": 1.532}
{"bond": "C9-C11", "length_angstrom": 1.532}
{"bond": "C9-C12", "length_angstrom": 1.524}
{"bond": "C6-C4", "length_angstrom": 1.509}

{"angle": "C1-C2-C3", "value_degrees": 124.5}
{"angle": "C2-C3-C4", "value_degrees": 111.7}
{"angle": "C3-C4-C5", "value_degrees": 120.3}
{"angle": "C3-C4-C6", "value_degrees": 119.0}
{"angle": "C5-C4-C6", "value_degrees": 60.4}
{"angle": "C4-C5-C6", "value_degrees": 60.2}
{"angle": "C5-C6-C7", "value_degrees": 119.5}
{"angle": "C5-C6-C4", "value_degrees": 59.4}
{"angle": "C7-C6-C4", "value_degrees": 119.7}
{"angle": "C6-C7-C8", "value_degrees": 124.1}
{"angle": "C7-C8-C9", "value_degrees": 127.1}
{"angle": "C8-C9-C10", "value_degrees": 108.4}
{"angle": "C8-C9-C11", "value_degrees": 108.5}
{"angle": "C8-C9-C12", "value_degrees": 112.5}

C=CC[C@H]1C[C@@H]1/C=C/C(F)(F)F

{"bond": "C1=C2", "length_angstrom": 1.332}
{"bond": "C2-C3", "length_angstrom": 1.498}
{"bond": "C3-C4", "length_angstrom": 1.509}
{"bond": "C4-C5", "length_angstrom": 1.500}
{"bond": "C5-C6", "length_angstrom": 1.503}
{"bond": "C6-C7", "length_angstrom": 1.475}
{"bond": "C7=C8", "length_angstrom": 1.331}
{"bond": "C8-C9", "length_angstrom": 1.488}
{"bond": "C9-F10", "length_angstrom": 1.343}
{"bond": "C9-F11", "length_angstrom": 1.342}
{"bond": "C9-F12", "length_angstrom": 1.336}
{"bond": "C6-C4", "length_angstrom": 1.511}

{"angle": "C1-C2-C3", "value_degrees": 124.3}
{"angle": "C2-C3-C4", "value_degrees": 111.8}
{"angle": "C3-C4-C5", "value_degrees": 120.5}
{"angle": "C3-C4-C6", "value_degrees": 118.9}
{"angle": "C5-C4-C6", "value_degrees": 59.9}
{"angle": "C4-C5-C6", "value_degrees": 60.4}
{"angle": "C5-C6-C7", "value_degrees": 122.4}
{"angle": "C5-C6-C4", "value_degrees": 59.7}
{"angle": "C7-C6-C4", "value_degrees": 119.4}
{"angle": "C6-C7-C8", "value_degrees": 125.4}
{"angle": "C7-C8-C9", "value_degrees": 122.6}
{"angle": "C8-C9-F10", "value_degrees": 111.3}
{"angle": "C8-C9-F11", "value_degrees": 111.3}
{"angle": "C8-C9-F12", "value_degrees": 113.2}